Molecules in contact (calculated, gas phase, best geometry found, against the relaxed molecules far apart, from a machine-learned potential, ±0.1 kcal/mol)

pair: energy gained on contact (kcal/mol) | closest contact
- CN=C=S with CC(N)=O: 7.6 | H···O 2.26 Å

16
CN=C=S and CC(N)=O, energy gained on contact 7.6 kcal/mol
C -0.1881 2.3674 -0.5124
N 0.8762 1.5967 0.0383
C 1.7797 0.8599 0.1815
S 2.9948 -0.1392 0.4485
H -1.0346 1.7105 -0.7020
H -0.4703 3.1426 0.1939
H 0.1431 2.8280 -1.4400
C -0.6852 -1.3107 1.2771
C -0.8245 -1.1108 -0.2102
N 0.0875 -1.7725 -0.9718
O -1.7204 -0.4449 -0.7040
H -1.1719 -0.4885 1.7910
H -1.1841 -2.2391 1.5528
H 0.3582 -1.3766 1.5810
H 0.9657 -2.0427 -0.5659
H 0.0740 -1.5801 -1.9578